Geometry and vibrations of CN[C@@H](Br)C(=O)c1nnc([C@H](C(=O)O)[C@@H](OC)C(N)=O)cc1Br, C12H14Br2N4O5 (calculated, isolated molecules, Å, at the energy minimum)

37
CN[C@@H](Br)C(=O)c1nnc([C@H](C(=O)O)[C@@H](OC)C(N)=O)cc1Br
C -1.59 3.00 0.98
H 2.90 -3.22 0.02
H 1.93 -5.43 -2.33
C 0.72 -2.65 -1.14
O 0.14 -2.20 1.14
N 2.24 -2.96 0.72
H 2.51 -2.86 1.68
C -1.91 0.84 -0.36
C 0.99 -2.58 0.36
O 1.60 -3.50 -1.83
O -2.53 3.64 0.58
H -2.04 4.98 2.38
H 0.22 -4.97 -2.26
C -0.55 5.16 3.85
H 0.52 4.98 3.87
C 1.19 -4.86 -1.78
C 0.10 -0.19 -1.06
C 0.88 -1.27 -1.77
Br -1.66 1.94 3.51
H 1.14 -5.22 -0.75
O 1.23 -0.66 -4.04
N 0.85 0.72 -0.43
H -0.72 6.23 3.94
C -1.09 1.78 0.27
H -1.86 -0.95 -1.55
O -0.55 -1.96 -3.59
C -0.84 3.41 2.22
H 0.85 -0.74 -4.92
N -1.09 4.70 2.59
C 0.43 -1.36 -3.22
H -0.32 -2.98 -1.26
H -1.01 4.65 4.70
H 1.93 -0.98 -1.74
Br -3.78 0.88 -0.25
N 0.24 1.69 0.24
H 0.20 3.11 2.26
C -1.29 -0.18 -1.05

Harmonic vibrations (cm^-1): 13, 19, 28, 30, 37, 47, 62, 65, 90, 96, 107, 118, 135, 145, 162, 170, 181, 187, 197, 221, 229, 270, 294, 306, 316, 324, 329, 352, 384, 411, 443, 471, 499, 512, 524, 562, 596, 610, 644, 659, 678, 703, 706, 728, 749, 788, 804, 859, 904, 923, 935, 975, 995, 1029, 1042, 1095, 1095, 1106, 1128, 1152, 1156, 1157, 1167, 1183, 1190, 1195, 1235, 1263, 1271, 1293, 1333, 1334, 1368, 1377, 1381, 1396, 1424, 1448, 1468, 1484, 1498, 1505, 1515, 1516, 1558, 1562, 1601, 1608, 1764, 1773, 1809, 3018, 3022, 3057, 3088, 3103, 3114, 3147, 3153, 3190, 3210, 3562, 3601, 3742, 3760
Zero-point energy: 169.9 kcal/mol
Entropy at 298.15 K (vibrations below 60 cm^-1 counted as 60): 716.9 J/(mol K)
Rotational constants (GHz): 0.278, 0.101, 0.090